Enthalpies of isomers (computed, isolated molecules, 298.15 K, ±0.3 kcal/mol)

C12H18FNO:

{"isomer": "F[C@@H]1CCCCCC[C@@H]1Oc1ccc[nH]1", "relative_enthalpy_kcal_per_mol": 0.8}
{"isomer": "F[C@@H]1CCCCCC[C@H]1Oc1ccc[nH]1", "relative_enthalpy_kcal_per_mol": 0.0}

C7H14FNO2:

{"isomer": "C[C@@H](CCF)OC(=O)CCN", "relative_enthalpy_kcal_per_mol": 0.0}
{"isomer": "C[C@@H](CF)OC(=O)CN(C)C", "relative_enthalpy_kcal_per_mol": 14.7}
{"isomer": "CC(=O)O[C@@H](CCF)N(C)C", "relative_enthalpy_kcal_per_mol": 8.2}
{"isomer": "COCCN(C)C(=O)CCF", "relative_enthalpy_kcal_per_mol": 18.4}

C15H20N4O2:

{"isomer": "CC[C@@](C)(CC(=O)O)c1ccnc([C@H](C)n2nccn2)c1", "relative_enthalpy_kcal_per_mol": 1.2}
{"isomer": "CC[C@@](C)(CC(=O)O)c1ccnc([C@@H](C)n2nccn2)c1", "relative_enthalpy_kcal_per_mol": 0.0}